Computed proton affinities (isolated molecules, 298.15 K, machine-learned potential, ±2 kJ/mol)

COC(=O)COC(=S)CC(F)(F)F:

ion formed: atom | proton affinity (kJ/mol)
COC(=[OH+])COC(=S)CC(F)(F)F: O | 827
COC(=O)COC(=[SH+])CC(F)(F)F: S | 820
C[OH+]C(=O)COC(=S)CC(F)(F)F: O | 748

CSCC(CCF)C(F)(F)F:

C[SH+]CC(CCF)C(F)(F)F: S | 834

O=C1NC(c2ccc([N+](=O)[O-])cc2)C1Br:

O=[N+]([O-])c1ccc(C2NC(=[OH+])C2Br)cc1: O | 829

CN(C=O)CC(F)F:

CN(C=[OH+])CC(F)F: O | 866

CC1NC2CCCC2(C)CCO1:

CC1[NH2+]C2CCCC2(C)CCO1: N | 961

O=S(=O)(Nc1cccc(N=Nc2nn[nH]n2)c1)c1ccnnc1:

O=S(=O)(Nc1cccc(N=Nc2nn[nH]n2)c1)c1ccn[nH+]c1: N | 946
O=S(=O)(Nc1cccc(N=Nc2nn[nH]n2)c1)c1cc[nH+]nc1: N | 923
O=S(=O)(Nc1cccc(N=Nc2n[nH]n[nH+]2)c1)c1ccnnc1: N | 863
O=S(=O)(Nc1cccc(N=Nc2nn[nH][nH+]2)c1)c1ccnnc1: N | 796
O=S(=[OH+])(Nc1cccc(N=Nc2nn[nH]n2)c1)c1ccnnc1: O | 780

O=Cc1cccnc1OC(F)(F)F:

O=Cc1ccc[nH+]c1OC(F)(F)F: N | 855
[OH+]=Cc1cccnc1OC(F)(F)F: O | 821

CC(N)CN:

CC([NH3+])CN: N | 957
CC(N)C[NH3+]: N | 953

CC(C)C1CC(S(C)(=O)=O)CO1:

CC(C)C1CC(S(C)(=O)=O)C[OH+]1: O | 855
CC(C)C1CC(S(C)(=O)=[OH+])CO1: O | 845

O=C(NC1CCCS1)c1ncns1:

[OH+]=C(NC1CCCS1)c1ncns1: O | 883
O=C(NC1CCCS1)c1[nH+]cns1: N | 866
O=C(NC1CCC[SH+]1)c1ncns1: S | 855
O=C(NC1CCCS1)c1nc[nH+]s1: N | 854

O=Cc1ccc2ccc(O)cc2n1:

O=Cc1ccc2ccc(O)cc2[nH+]1: N | 942
Oc1ccc2ccc(C=[OH+])nc2c1: O | 860
O=Cc1ccc2ccc([OH2+])cc2n1: O | 725

CP(C)C=CC=CC(C)(C)C:

C[PH+](C)C=CC=CC(C)(C)C: P | 978